Computed reaction enthalpies from bond strengths (gas phase, 298.15 K, bond dissociation enthalpies in kJ/mol, ±2 kJ/mol)

C#Cc1cocc1CO + water, O → C#Cc1cocc1O + methanol, CO: ΔH 60.3 kJ/mol
  broken: C-C in C#Cc1cocc1CO 449.1, O-H in water, O 496.4
  formed: C-O in C#Cc1cocc1O 483.6, C-H in methanol, CO 401.6